## Bond dissociation enthalpy by substituent, calculated (isolated molecules, 298.15 K, ±0.6 kcal/mol)

substituent	molecule	product	bond dissociation enthalpy (kcal/mol)
vinyl	C=CCOC(=O)c1cccc(S(C)(=O)=O)c1	[CH2]C=C + CS(=O)(=O)c1cccc(C([O])=O)c1	75.3
ethynyl	C#CCOC(=O)c1cccc(S(C)(=O)=O)c1	C#C[CH2] + CS(=O)(=O)c1cccc(C([O])=O)c1	75.8
cyano	CS(=O)(=O)c1cccc(C(=O)OCC#N)c1	CS(=O)(=O)c1cccc(C([O])=O)c1 + [CH2]C#N	77.3
formyl	CS(=O)(=O)c1cccc(C(=O)OCC=O)c1	CS(=O)(=O)c1cccc(C([O])=O)c1 + [CH2]C=O	81.3
methylthio	CSCOC(=O)c1cccc(S(C)(=O)=O)c1	[CH2]SC + CS(=O)(=O)c1cccc(C([O])=O)c1	82.0
acetyl	CC(=O)COC(=O)c1cccc(S(C)(=O)=O)c1	[CH2]C(C)=O + CS(=O)(=O)c1cccc(C([O])=O)c1	83.5
carboxy	CS(=O)(=O)c1cccc(C(=O)OCC(=O)O)c1	CS(=O)(=O)c1cccc(C([O])=O)c1 + [CH2]C(=O)O	84.1
methoxycarbonyl	COC(=O)COC(=O)c1cccc(S(C)(=O)=O)c1	[CH2]C(=O)OC + CS(=O)(=O)c1cccc(C([O])=O)c1	84.2
mercapto	CS(=O)(=O)c1cccc(C(=O)OCS)c1	CS(=O)(=O)c1cccc(C([O])=O)c1 + [CH2]S	84.4
carbamoyl	CS(=O)(=O)c1cccc(C(=O)OCC(N)=O)c1	CS(=O)(=O)c1cccc(C([O])=O)c1 + [CH2]C(N)=O	86.1
chloro	CS(=O)(=O)c1cccc(C(=O)OCCl)c1	CS(=O)(=O)c1cccc(C([O])=O)c1 + [CH2]Cl	87.2
dimethylamino	CN(C)COC(=O)c1cccc(S(C)(=O)=O)c1	[CH2]N(C)C + CS(=O)(=O)c1cccc(C([O])=O)c1	87.5
bromo	CS(=O)(=O)c1cccc(C(=O)OCBr)c1	CS(=O)(=O)c1cccc(C([O])=O)c1 + [CH2]Br	87.7
acetamido	CC(=O)NCOC(=O)c1cccc(S(C)(=O)=O)c1	[CH2]NC(C)=O + CS(=O)(=O)c1cccc(C([O])=O)c1	87.9
nitro	CS(=O)(=O)c1cccc(C(=O)OC[N+](=O)[O-])c1	CS(=O)(=O)c1cccc(C([O])=O)c1 + [CH2][N+](=O)[O-]	88.3
methylsulfonyl	CS(=O)(=O)COC(=O)c1cccc(S(C)(=O)=O)c1	[CH2]S(C)(=O)=O + CS(=O)(=O)c1cccc(C([O])=O)c1	88.4
trifluoromethyl	CS(=O)(=O)c1cccc(C(=O)OCC(F)(F)F)c1	CS(=O)(=O)c1cccc(C([O])=O)c1 + [CH2]C(F)(F)F	88.6
cyclopropyl	CS(=O)(=O)c1cccc(C(=O)OCC2CC2)c1	CS(=O)(=O)c1cccc(C([O])=O)c1 + [CH2]C1CC1	88.6
amino	CS(=O)(=O)c1cccc(C(=O)OCN)c1	CS(=O)(=O)c1cccc(C([O])=O)c1 + [CH2]N	88.8
H	COC(=O)c1cccc(S(C)(=O)=O)c1	[CH3] + CS(=O)(=O)c1cccc(C([O])=O)c1	89.0
methoxy	COCOC(=O)c1cccc(S(C)(=O)=O)c1	[CH2]OC + CS(=O)(=O)c1cccc(C([O])=O)c1	90.9
acetoxy	CC(=O)OCOC(=O)c1cccc(S(C)(=O)=O)c1	[CH2]OC(C)=O + CS(=O)(=O)c1cccc(C([O])=O)c1	91.1
methyl	CCOC(=O)c1cccc(S(C)(=O)=O)c1	[CH2]C + CS(=O)(=O)c1cccc(C([O])=O)c1	91.1
ethyl	CCCOC(=O)c1cccc(S(C)(=O)=O)c1	[CH2]CC + CS(=O)(=O)c1cccc(C([O])=O)c1	91.5
hydroxymethyl	CS(=O)(=O)c1cccc(C(=O)OCCO)c1	CS(=O)(=O)c1cccc(C([O])=O)c1 + [CH2]CO	91.6
isopropyl	CC(C)COC(=O)c1cccc(S(C)(=O)=O)c1	[CH2]C(C)C + CS(=O)(=O)c1cccc(C([O])=O)c1	91.9
aminomethyl	CS(=O)(=O)c1cccc(C(=O)OCCN)c1	CS(=O)(=O)c1cccc(C([O])=O)c1 + [CH2]CN	92.0
tert-butyl	CC(C)(C)COC(=O)c1cccc(S(C)(=O)=O)c1	[CH2]C(C)(C)C + CS(=O)(=O)c1cccc(C([O])=O)c1	92.7
hydroxy	CS(=O)(=O)c1cccc(C(=O)OCO)c1	CS(=O)(=O)c1cccc(C([O])=O)c1 + [CH2]O	94.2
fluoro	CS(=O)(=O)c1cccc(C(=O)OCF)c1	CS(=O)(=O)c1cccc(C([O])=O)c1 + [CH2]F	94.8